## Calculated proton affinities (isolated molecules, 298.15 K, machine-learned potential, ±1.8 kJ/mol)

### CNc1csnn1

ion formed,atom,proton affinity (kJ/mol)
CNc1csn[nH+]1,N,897
CNc1cs[nH+]n1,N,876
C[NH2+]c1csnn1,N,859

### CNc1nc(N)n[nH]1

ion formed,atom,proton affinity (kJ/mol)
CNc1nc(N)[nH+][nH]1,N,957
CNc1[nH]nc(N)[nH+]1,N,949
CNc1nc([NH3+])n[nH]1,N,889
C[NH2+]c1nc(N)n[nH]1,N,849

### CNc1ncc[nH]1

ion formed,atom,proton affinity (kJ/mol)
CNc1[nH]cc[nH+]1,N,983
C[NH2+]c1ncc[nH]1,N,876

### CNc1ncccn1

ion formed,atom,proton affinity (kJ/mol)
CNc1nccc[nH+]1,N,929
C[NH2+]c1ncccn1,N,886

### CNc1ncco1

ion formed,atom,proton affinity (kJ/mol)
CNc1[nH+]cco1,N,940
C[NH2+]c1ncco1,N,845

### CNc1ncn(C=O)n1

ion formed,atom,proton affinity (kJ/mol)
CNc1nn(C=O)c[nH+]1,N,889
CNc1ncn(C=O)[nH+]1,N,886
C[NH2+]c1ncn(C=O)n1,N,855
CNc1ncn(C=[OH+])n1,O,842

### CNc1ncn[nH]1

ion formed,atom,proton affinity (kJ/mol)
CNc1[nH]nc[nH+]1,N,936
CNc1nc[nH+][nH]1,N,908
C[NH2+]c1ncn[nH]1,N,833

### CNc1ncns1

ion formed,atom,proton affinity (kJ/mol)
CNc1[nH+]cns1,N,908
CNc1nc[nH+]s1,N,907
C[NH2+]c1ncns1,N,821

### CNc1ncoc1SC

ion formed,atom,proton affinity (kJ/mol)
CNc1[nH+]coc1SC,N,903
C[NH2+]c1ncoc1SC,N,899
CNc1ncoc1[SH+]C,S,836

### CNc1ncon1

ion formed,atom,proton affinity (kJ/mol)
CNc1nco[nH+]1,N,869
CNc1noc[nH+]1,N,848
C[NH2+]c1ncon1,N,833

### CNc1nn(C)cc1C

ion formed,atom,proton affinity (kJ/mol)
CNc1[nH+]n(C)cc1C,N,964
C[NH2+]c1nn(C)cc1C,N,933

### CNc1nn[nH]n1

ion formed,atom,proton affinity (kJ/mol)
CNc1n[nH]n[nH+]1,N,883
C[NH2+]c1nn[nH]n1,N,843
CNc1nn[nH][nH+]1,N,834
CNc1n[nH][nH+]n1,N,818